## Binding of pairs of molecules (computed, gas phase, best geometry found, against the relaxed molecules far apart, from a machine-learned potential, ±0.1 kcal/mol)

pair: binding energy (kcal/mol) | closest contact
- O=C=O with S=C=S: 1.5 | C···C 3.33 Å
- CCC[P@@H]S with C#N: 2.9 | H···N 2.75 Å
- C#CC#CCC with FC(F)F: 3.5 | C···H 2.67 Å
- C[C@@H](F)N(C)C with CC#N: 4.4 | N···H 2.55 Å
- C#C[SiH2]CO with C=O: 5.5 | H···O 1.90 Å
- C/C=C/C1CC1 with CC(=O)O: 5.6 | C···H 2.30 Å
- C=CN(C)CBr with CN: 6.0 | H···H 2.46 Å
- C=C=CCCO with CC#N: 6.7 | H···N 2.04 Å
- N=C[N+](=O)[O-] with CC(N)=O: 7.6 | O···H 2.18 Å
- O=COCCF with NC=O: 7.7 | O···H 1.97 Å
- CC(=O)NC[SiH3] with CN(C)C: 9.0 | H···N 1.99 Å
- OC/C=C/CCl with c1cnc[nH]1: 11.1 | H···N 1.89 Å